## Calculated isomers (isolated molecules, 298.15 K)

### C15H15F (±0.3 kcal/mol)

isomer: ΔH relative to the lowest isomer listed (kcal/mol)
CC#C[C@@H]1C=CCC[C@@H]1c1ccc(F)cc1: 0.5
CC#C[C@@H]1C=CCC[C@H]1c1ccc(F)cc1: 0.0

### C9H20N4O3S (±0.3 kcal/mol)

CC[C@@]1(NN)CC[C@H](/C=N/O)[C@H](S(N)(=O)=O)C1: 3.2
CC[C@@]1(NN)CC[C@@H](/C=N/O)[C@H](S(N)(=O)=O)C1: 2.8
CC[C@@]1(NN)CC[C@@H](/C=N/O)[C@@H](S(N)(=O)=O)C1: 2.0
CC[C@@]1(NN)CC[C@H](/C=N/O)[C@@H](S(N)(=O)=O)C1: 0.0

### C12H9F3O (±0.3 kcal/mol)

C=C/C=C(/C(=O)c1ccccc1)C(F)(F)F: 1.0
C=C/C=C(\C(=O)c1ccccc1)C(F)(F)F: 0.0

### C8H14O (±0.19 kcal/mol)

C=CCOC/C=C\CC: 0.8
C=CCOC/C=C/CC: 0.0

### C8H14ClNO (±0.5 kcal/mol)

N=C(CCCl)OCC1CCC1: 17.1
N=C(CC1CCC1)OCCCl: 16.7
CN(C)[C@@H]1CCC(=O)[C@@H](Cl)C1: 2.8
CN(C)[C@@H]1C[C@@H](Cl)CCC1=O: 0.0

### C7H6F3N (±0.5 kcal/mol)

FC(F)(F)/C=C/c1cc[nH]c1: 13.8
FC(F)(F)Cc1cccnc1: 0.1
FC(F)(F)Cc1ccncc1: 0.0